# Conformers, computed (gas phase, atoms numbered as in the SMILES, hydrogens last, from a machine-learned potential, ±0.4 kJ/mol)

## COc1ccc(C2CC2)c(C)c1

| conformer | shape | ΔE (kJ/mol) |
| --- | --- | --- |
| 1 | C1-O2-C3-C4 1°; C5-C6-C7-C8 31° | 0.00 |
| 2 | C1-O2-C3-C4 -179°; C5-C6-C7-C8 -101° | 1.09 |

## CC(=O)OC/C(=N/O)[C@H]1CO1

| conformer | shape | ΔE (kJ/mol) |
| --- | --- | --- |
| 1 | C1-C2-O4-C5 179°; C2-O4-C5-C6 -173°; O4-C5-C6-N7 -114°; C6-N7-O8-H17 178°; C5-C6-C9-C10 -60° | 0.00 |
| 2 | C1-C2-O4-C5 177°; C2-O4-C5-C6 -72°; O4-C5-C6-N7 -29°; C6-N7-O8-H17 179°; C5-C6-C9-C10 -56° | 0.34 |
| 3 | C1-C2-O4-C5 -177°; C2-O4-C5-C6 159°; O4-C5-C6-N7 110°; C6-N7-O8-H17 178°; C5-C6-C9-C10 -64° | 1.81 |
| 4 | C1-C2-O4-C5 -176°; C2-O4-C5-C6 163°; O4-C5-C6-N7 111°; C6-N7-O8-H17 178°; C5-C6-C9-C10 -66° | 1.94 |
| 5 | C1-C2-O4-C5 179°; C2-O4-C5-C6 62°; O4-C5-C6-N7 62°; C6-N7-O8-H17 180°; C5-C6-C9-C10 -97° | 10.45 |

## CC(=O)OC/C(=N\O)[C@H]1CO1

| conformer | shape | ΔE (kJ/mol) |
| --- | --- | --- |
| 1 | C1-C2-O4-C5 -179°; C2-O4-C5-C6 -82°; O4-C5-C6-N7 -170°; C6-N7-O8-H17 -180°; C5-C6-C9-C10 -144° | 0.00 |
| 2 | C1-C2-O4-C5 178°; C2-O4-C5-C6 -83°; O4-C5-C6-N7 -166°; C6-N7-O8-H17 179°; C5-C6-C9-C10 -143° | 0.01 |
| 3 | C1-C2-O4-C5 -172°; C2-O4-C5-C6 81°; O4-C5-C6-N7 -160°; C6-N7-O8-H17 176°; C5-C6-C9-C10 -148° | 0.26 |
| 4 | C1-C2-O4-C5 180°; C2-O4-C5-C6 68°; O4-C5-C6-N7 66°; C6-N7-O8-H17 177°; C5-C6-C9-C10 -143° | 2.43 |
| 5 | C1-C2-O4-C5 -178°; C2-O4-C5-C6 177°; O4-C5-C6-N7 174°; C6-N7-O8-H17 -180°; C5-C6-C9-C10 -149° | 2.89 |

## BrC(Br)CCC1CC1

| conformer | shape | ΔE (kJ/mol) |
| --- | --- | --- |
| 1 | Br1-C2-C4-C5 -172°; C2-C4-C5-C6 61°; C4-C5-C6-C7 -161° | 0.00 |
| 2 | Br1-C2-C4-C5 -176°; C2-C4-C5-C6 56°; C4-C5-C6-C7 147° | 2.13 |
| 3 | Br1-C2-C4-C5 -172°; C2-C4-C5-C6 179°; C4-C5-C6-C7 153° | 2.22 |
| 4 | Br1-C2-C4-C5 62°; C2-C4-C5-C6 -179°; C4-C5-C6-C7 154° | 2.69 |
| 5 | Br1-C2-C4-C5 -172°; C2-C4-C5-C6 178°; C4-C5-C6-C7 -81° | 2.87 |

## CC(=O)CCN(C=O)CCF

| conformer | shape | ΔE (kJ/mol) |
| --- | --- | --- |
| 1 | C1-C2-C4-C5 -160°; C2-C4-C5-N6 66°; C4-C5-N6-C7 -113°; C5-N6-C7-O8 -177°; C5-N6-C9-C10 -111° | 0.00 |
| 2 | C1-C2-C4-C5 -166°; C2-C4-C5-N6 66°; C4-C5-N6-C7 74°; C5-N6-C7-O8 -4°; C5-N6-C9-C10 -74° | 2.37 |
| 3 | C1-C2-C4-C5 163°; C2-C4-C5-N6 -72°; C4-C5-N6-C7 108°; C5-N6-C7-O8 176°; C5-N6-C9-C10 -93° | 5.98 |
| 4 | C1-C2-C4-C5 171°; C2-C4-C5-N6 -73°; C4-C5-N6-C7 -78°; C5-N6-C7-O8 6°; C5-N6-C9-C10 -109° | 7.04 |
| 5 | C1-C2-C4-C5 -180°; C2-C4-C5-N6 179°; C4-C5-N6-C7 -110°; C5-N6-C7-O8 -178°; C5-N6-C9-C10 -110° | 7.70 |

## C=C[C@H](CCO)O/C=C/CCl

| conformer | shape | ΔE (kJ/mol) |
| --- | --- | --- |
| 1 | C1-C2-C3-C4 -106°; C2-C3-C4-C5 -177°; C3-C4-C5-O6 79°; C4-C5-O6-H20 -51°; C2-C3-O7-C8 -75° | 0.00 |
| 2 | C1-C2-C3-C4 -116°; C2-C3-C4-C5 -178°; C3-C4-C5-O6 77°; C4-C5-O6-H20 -50°; C2-C3-O7-C8 -67° | 1.94 |
| 3 | C1-C2-C3-C4 -108°; C2-C3-C4-C5 75°; C3-C4-C5-O6 62°; C4-C5-O6-H20 177°; C2-C3-O7-C8 -160° | 2.11 |
| 4 | C1-C2-C3-C4 -106°; C2-C3-C4-C5 64°; C3-C4-C5-O6 59°; C4-C5-O6-H20 180°; C2-C3-O7-C8 -77° | 2.18 |
| 5 | C1-C2-C3-C4 -110°; C2-C3-C4-C5 174°; C3-C4-C5-O6 -63°; C4-C5-O6-H20 -68°; C2-C3-O7-C8 -77° | 2.78 |